**Reaction enthalpies from bond strengths, computed (isolated molecules, 298.15 K, bond dissociation enthalpies in kJ/mol, ±2 kJ/mol)**

COC(CC=O)(OC)C1CO1 + hydrogen bromide, Br → O=CBr + COC(C)(OC)C1CO1; broken C-C in COC(CC=O)(OC)C1CO1 351, Br-H in hydrogen bromide, Br 365; formed C-Br in O=CBr 283, C-H in COC(C)(OC)C1CO1 432; ΔH 716 - 715 = 1 kJ/mol

COC(CC=O)(OC)S(C)=O + methane, C → dimethyl sulfoxide, CS(C)=O + COC(CC=O)OC; broken S-C in COC(CC=O)(OC)S(C)=O 198, C-H in methane, C 438; formed S-C in dimethyl sulfoxide, CS(C)=O 227, C-H in COC(CC=O)OC 398; ΔH 636 - 625 = 11 kJ/mol

COC(CC=O)OC + methane, C → propanal, CCC=O + COCOC; broken C-C in COC(CC=O)OC 339, C-H in methane, C 438; formed C-C in propanal, CCC=O 349, C-H in COCOC 406; ΔH 777 - 755 = 22 kJ/mol

COC(CCC#N)(OC)OC(F)(F)F + hydrogen sulfide, S → COC(CS)(OC)OC(F)(F)F + acetonitrile, CC#N; broken C-C in COC(CCC#N)(OC)OC(F)(F)F 354, S-H in hydrogen sulfide, S 380; formed C-S in COC(CS)(OC)OC(F)(F)F 317, C-H in acetonitrile, CC#N 403; ΔH 734 - 720 = 14 kJ/mol

COC(CCC(C)=O)OC + hydrogen chloride, Cl → CC(=O)CCCl + COCOC; broken C-C in COC(CCC(C)=O)OC 376, Cl-H in hydrogen chloride, Cl 431; formed C-Cl in CC(=O)CCCl 353, C-H in COCOC 406; ΔH 807 - 759 = 48 kJ/mol